Computed acidities (gas phase, 298.15 K, ±0.02 eV)

CC1CC(Cl)CCC1=O:

ion formed: atom, deprotonation enthalpy (eV)
- C[C-]1CC(Cl)CCC1=O: C, 15.610
- CC1CC(Cl)C[CH-]C1=O: C, 15.635

CC1CC(F)CCC1=O:

- C[C-]1CC(F)CCC1=O: C, 15.688
- CC1CC(F)C[CH-]C1=O: C, 15.720

CC1CC(N(C)C)CCC1=O:

- C[C-]1CC(N(C)C)CCC1=O: C, 15.879
- CC1CC(N(C)C)C[CH-]C1=O: C, 15.922

CC1CC(N)CCC1=O:

- C[C-]1CC(N)CCC1=O: C, 15.842
- CC1CC(N)C[CH-]C1=O: C, 15.899
- CC1CC([NH-])CCC1=O: N, 16.662

CC1CC(O)CCC1=O:

- C[C-]1CC(O)CCC1=O: C, 15.682
- CC1CC(O)C[CH-]C1=O: C, 15.703
- CC1CC([O-])CCC1=O: O, 15.795

CC1CC(S(C)(=O)=O)CCC1=O:

- C[C-]1CC(S(C)(=O)=O)CCC1=O: C, 15.442
- CC1CC(S(C)(=O)=O)C[CH-]C1=O: C, 15.471
- [CH2-]S(=O)(=O)C1CCC(=O)C(C)C1: C, 15.547
- CC1C[C-](S(C)(=O)=O)CCC1=O: C, 15.625

CC1CC([N+](=O)[O-])CCC1=O:

- CC1C[C-]([N+](=O)[O-])CCC1=O: C, 15.118
- C[C-]1CC([N+](=O)[O-])CCC1=O: C, 15.372
- CC1CC([N+](=O)[O-])C[CH-]C1=O: C, 15.398

CC1CCC(=O)C(C(F)(F)F)C1:

- CC1CCC(=O)[C-](C(F)(F)F)C1: C, 15.233
- CC1C[CH-]C(=O)C(C(F)(F)F)C1: C, 15.582